# Reaction enthalpies from bond strengths (calculated, gas phase, 298.15 K, bond dissociation enthalpies in kcal/mol, ±0.5 kcal/mol)

CC(C)C(C)CCCl + hydrogen ([H][H]) -> CCC(C)C + chloroethane (CCCl)
Broken: C-C in CC(C)C(C)CCCl 86.4, H-H in hydrogen ([H][H]) 104.1
Formed: C-H in CCC(C)C 98.8, C-H in chloroethane (CCCl) 101.5
ΔH = 190.5 - 200.3 = -9.8 kcal/mol